## Computed tautomers (gas phase, 298.15 K, ±1.5 kJ/mol)

tautomer A	tautomer B	ΔH (A to B) (kJ/mol)	ΔG (A to B) (kJ/mol)
C#CC=C(O)C=[N+]=[N-]	C#CCC(=O)C=[N+]=[N-]	-26	-26